Bond lengths and angles (calculated, gas phase, atoms numbered as in the SMILES, hydrogens last)

CC[C@@H]1C=C[C@@H](C(N)=O)C=C1:

bond,length (Å)
C1-C2,1.521
C2-C3,1.540
C3-C4,1.499
C4=C5,1.334
C5-C6,1.499
C6-C7,1.532
C7-N8,1.357
C7=O9,1.215
C6-C10,1.504
C10=C11,1.332
C11-C3,1.499

angle,value (degrees)
C1-C2-C3,113.5
C2-C3-C4,111.0
C2-C3-C11,111.3
C4-C3-C11,111.7
C3-C4-C5,124.4
C4-C5-C6,123.6
C5-C6-C7,113.8
C5-C6-C10,112.3
C7-C6-C10,107.6
C6-C7-N8,115.4
C6-C7-O9,121.6
N8-C7-O9,123.0
C6-C10-C11,123.5
C10-C11-C3,124.4

CC(C)(C)[C@H]1CCC[C@H]1[C@@H](O)c1c[nH]c2c1CNCC2:

bond,length (Å)
C1-C2,1.529
C2-C3,1.530
C2-C4,1.533
C2-C5,1.543
C5-C6,1.542
C6-C7,1.545
C7-C8,1.535
C8-C9,1.534
C9-C10,1.537
C10-O11,1.437
C10-C12,1.494
C12:C13,1.375
C13:N14,1.373
N14:C15,1.371
C15:C16,1.370
C16-C17,1.501
C17-N18,1.465
N18-C19,1.458
C19-C20,1.537
C9-C5,1.551
C16:C12,1.431
C20-C15,1.489

angle,value (degrees)
C1-C2-C3,109.3
C1-C2-C4,108.3
C1-C2-C5,109.2
C3-C2-C4,107.7
C3-C2-C5,114.7
C4-C2-C5,107.5
C2-C5-C6,116.1
C2-C5-C9,122.2
C6-C5-C9,103.5
C5-C6-C7,105.5
C6-C7-C8,105.0
C7-C8-C9,104.2
C8-C9-C10,112.0
C8-C9-C5,99.6

CCc1nnc(NC)cc1SC:

bond,length (Å)
C1-C2,1.528
C2-C3,1.501
C3:N4,1.325
N4:N5,1.339
N5:C6,1.328
C6-N7,1.370
N7-C8,1.450
C6:C9,1.410
C9:C10,1.369
C10-S11,1.773
S11-C12,1.808
C10:C3,1.418

angle,value (degrees)
C1-C2-C3,111.2
C2-C3-N4,115.6
C2-C3-C10,123.2
N4-C3-C10,121.1
C3-N4-N5,121.5
N4-N5-C6,119.5
N5-C6-N7,117.2
N5-C6-C9,122.3
N7-C6-C9,120.5
C6-N7-C8,119.9
C6-C9-C10,117.8
C9-C10-S11,119.8
C9-C10-C3,117.8
S11-C10-C3,122.4

Nc1cc(S(N)(=O)=O)c[nH]1:

bond,length (Å)
N1-C2,1.410
C2:C3,1.371
C3:C4,1.424
C4-S5,1.726
S5-N6,1.649
S5=O7,1.428
S5=O8,1.430
C4:C9,1.374
C9:N10,1.360
N10:C2,1.375

angle,value (degrees)
N1-C2-C3,133.8
N1-C2-N10,118.3
C3-C2-N10,107.9
C2-C3-C4,106.3
C3-C4-S5,127.8
C3-C4-C9,108.5
S5-C4-C9,123.7
C4-S5-N6,103.2
C4-S5-O7,109.5
C4-S5-O8,106.8
N6-S5-O7,105.0
N6-S5-O8,109.6
O7-S5-O8,121.3
C4-C9-N10,106.8

CN(C)[C@H]1CCCCO1:

bond,length (Å)
C1-N2,1.455
N2-C3,1.456
N2-C4,1.431
C4-C5,1.520
C5-C6,1.527
C6-C7,1.524
C7-C8,1.518
C8-O9,1.416
O9-C4,1.433

angle,value (degrees)
C1-N2-C3,110.3
C1-N2-C4,111.7
C3-N2-C4,114.5
N2-C4-C5,113.9
N2-C4-O9,110.0
C5-C4-O9,110.1
C4-C5-C6,109.6
C5-C6-C7,109.8
C6-C7-C8,109.6
C7-C8-O9,111.3
C8-O9-C4,112.0

COC(=O)[C@H]1CCN(C(C)=O)C1:

bond,length (Å)
C1-O2,1.433
O2-C3,1.340
C3=O4,1.206
C3-C5,1.511
C5-C6,1.527
C6-C7,1.528
C7-N8,1.462
N8-C9,1.356
C9-C10,1.509
C9=O11,1.223
N8-C12,1.456
C12-C5,1.532

angle,value (degrees)
C1-O2-C3,114.6
O2-C3-O4,123.5
O2-C3-C5,111.1
O4-C3-C5,125.4
C3-C5-C6,111.3
C3-C5-C12,110.4
C6-C5-C12,102.8
C5-C6-C7,103.9
C6-C7-N8,103.1
C7-N8-C9,126.4
C7-N8-C12,113.1
C9-N8-C12,120.4
N8-C9-C10,115.9
N8-C9-O11,121.5